## Effects of one substituent (calculated, isolated molecules, 298.15 K, machine-learned potential, ±2 kJ/mol)

### Bond dissociation enthalpy

substituent	molecule	product	bond dissociation enthalpy (kJ/mol)
carboxy	CC(C)(C)c1cc2cccc(C(=O)O)c2[nH]1	CC(C)(C)c1cc2cc[c]c(C(=O)O)c2[nH]1 + [H]	478
mercapto	CC(C)(C)c1cc2cccc(S)c2[nH]1	CC(C)(C)c1cc2cc[c]c(S)c2[nH]1 + [H]	476
amino	CC(C)(C)c1cc2cccc(N)c2[nH]1	CC(C)(C)c1cc2cc[c]c(N)c2[nH]1 + [H]	475
trifluoromethyl	CC(C)(C)c1cc2cccc(C(F)(F)F)c2[nH]1	CC(C)(C)c1cc2cc[c]c(C(F)(F)F)c2[nH]1 + [H]	476
aminomethyl	CC(C)(C)c1cc2cccc(CN)c2[nH]1	CC(C)(C)c1cc2cc[c]c(CN)c2[nH]1 + [H]	472
methoxycarbonyl	COC(=O)c1cccc2cc(C(C)(C)C)[nH]c12	COC(=O)c1[c]ccc2cc(C(C)(C)C)[nH]c12 + [H]	477
hydroxymethyl	CC(C)(C)c1cc2cccc(CO)c2[nH]1	CC(C)(C)c1cc2cc[c]c(CO)c2[nH]1 + [H]	473
nitro	CC(C)(C)c1cc2cccc([N+](=O)[O-])c2[nH]1	CC(C)(C)c1cc2cc[c]c([N+](=O)[O-])c2[nH]1 + [H]	484
methoxy	COc1cccc2cc(C(C)(C)C)[nH]c12	COc1[c]ccc2cc(C(C)(C)C)[nH]c12 + [H]	474
H	CC(C)(C)c1cc2ccccc2[nH]1	CC(C)(C)c1cc2cc[c]cc2[nH]1 + [H]	472
methylthio	CSc1cccc2cc(C(C)(C)C)[nH]c12	CSc1[c]ccc2cc(C(C)(C)C)[nH]c12 + [H]	476
methylsulfonyl	CC(C)(C)c1cc2cccc(S(C)(=O)=O)c2[nH]1	CC(C)(C)c1cc2cc[c]c(S(C)(=O)=O)c2[nH]1 + [H]	480
carbamoyl	CC(C)(C)c1cc2cccc(C(N)=O)c2[nH]1	CC(C)(C)c1cc2cc[c]c(C(N)=O)c2[nH]1 + [H]	465
fluoro	CC(C)(C)c1cc2cccc(F)c2[nH]1	CC(C)(C)c1cc2cc[c]c(F)c2[nH]1 + [H]	483
dimethylamino	CN(C)c1cccc2cc(C(C)(C)C)[nH]c12	CN(C)c1[c]ccc2cc(C(C)(C)C)[nH]c12 + [H]	472
tert-butyl	CC(C)(C)c1cc2cccc(C(C)(C)C)c2[nH]1	CC(C)(C)c1cc2cc[c]c(C(C)(C)C)c2[nH]1 + [H]	465
methyl	Cc1cccc2cc(C(C)(C)C)[nH]c12	Cc1[c]ccc2cc(C(C)(C)C)[nH]c12 + [H]	468
acetamido	CC(=O)Nc1cccc2cc(C(C)(C)C)[nH]c12	CC(=O)Nc1[c]ccc2cc(C(C)(C)C)[nH]c12 + [H]	474
isopropyl	CC(C)c1cccc2cc(C(C)(C)C)[nH]c12	CC(C)c1[c]ccc2cc(C(C)(C)C)[nH]c12 + [H]	469
acetoxy	CC(=O)Oc1cccc2cc(C(C)(C)C)[nH]c12	CC(=O)Oc1[c]ccc2cc(C(C)(C)C)[nH]c12 + [H]	480
acetyl	CC(=O)c1cccc2cc(C(C)(C)C)[nH]c12	CC(=O)c1[c]ccc2cc(C(C)(C)C)[nH]c12 + [H]	470
bromo	CC(C)(C)c1cc2cccc(Br)c2[nH]1	CC(C)(C)c1cc2cc[c]c(Br)c2[nH]1 + [H]	478
ethynyl	C#Cc1cccc2cc(C(C)(C)C)[nH]c12	C#Cc1[c]ccc2cc(C(C)(C)C)[nH]c12 + [H]	478
hydroxy	CC(C)(C)c1cc2cccc(O)c2[nH]1	CC(C)(C)c1cc2cc[c]c(O)c2[nH]1 + [H]	476
cyclopropyl	CC(C)(C)c1cc2cccc(C3CC3)c2[nH]1	CC(C)(C)c1cc2cc[c]c(C3CC3)c2[nH]1 + [H]	474
ethyl	CCc1cccc2cc(C(C)(C)C)[nH]c12	CCc1[c]ccc2cc(C(C)(C)C)[nH]c12 + [H]	472
vinyl	C=Cc1cccc2cc(C(C)(C)C)[nH]c12	C=Cc1[c]ccc2cc(C(C)(C)C)[nH]c12 + [H]	473
chloro	CC(C)(C)c1cc2cccc(Cl)c2[nH]1	CC(C)(C)c1cc2cc[c]c(Cl)c2[nH]1 + [H]	480
formyl	CC(C)(C)c1cc2cccc(C=O)c2[nH]1	CC(C)(C)c1cc2cc[c]c(C=O)c2[nH]1 + [H]	476
cyano	CC(C)(C)c1cc2cccc(C#N)c2[nH]1	CC(C)(C)c1cc2cc[c]c(C#N)c2[nH]1 + [H]	480

### Condensation of the acid with methylamine with CN

substituent	molecule	product	reaction enthalpy (kJ/mol)
ethynyl	C#CN(F)C(=O)O	C#CN(F)C(=O)NC + O	-50
2-furyl	O=C(O)N(F)c1ccco1	CNC(=O)N(F)c1ccco1 + O	-47
2-hydroxyethyl	O=C(O)N(F)CCO	CNC(=O)N(F)CCO + O	-43
bromo	O=C(O)N(F)Br	CNC(=O)N(F)Br + O	-54
H	O=C(O)NF	CNC(=O)NF + O	-46
methylsulfonyl	CS(=O)(=O)N(F)C(=O)O	CNC(=O)N(F)S(C)(=O)=O + O	-47
methoxycarbonyl	COC(=O)N(F)C(=O)O	CNC(=O)N(F)C(=O)OC + O	-39

### Deprotonation enthalpy

substituent	molecule	product	deprotonation enthalpy (kJ/mol)
methylthio	C#CCCC(C#N)SC	C#CCC[C-](C#N)SC	1486
4-aminophenyl	C#CCCC(C#N)c1ccc(N)cc1	C#CCC[C-](C#N)c1ccc(N)cc1	1482
H	C#CCCCC#N	C#CCC[CH-]C#N	1549
hydroxy	C#CCCC(O)C#N	C#CCC[C-](O)C#N	1551
4-cyanophenyl	C#CCCC(C#N)c1ccc(C#N)cc1	C#CCC[C-](C#N)c1ccc(C#N)cc1	1396
isopropyl	C#CCCC(C#N)C(C)C	C#CCC[C-](C#N)C(C)C	1551